Reaction enthalpies from bond strengths, calculated (isolated molecules, 298.15 K, bond dissociation enthalpies in kcal/mol, ±0.6 kcal/mol)

CCCC(=O)NCS(C)(=O)=O + water, O -> CC(O)CC(=O)NCS(C)(=O)=O + hydrogen, [H][H]
Broken: C-H in CCCC(=O)NCS(C)(=O)=O 99.5, O-H in water, O 118.6
Formed: C-O in CC(O)CC(=O)NCS(C)(=O)=O 98.3, H-H in hydrogen, [H][H] 104.1
ΔH = 218.1 - 202.4 = 15.7 kcal/mol

CCCC(=O)NC[N+](=O)[O-] + chlorine, ClCl -> chloroethane, CCCl + O=C(CCl)NC[N+](=O)[O-]
Broken: C-C in CCCC(=O)NC[N+](=O)[O-] 86.1, Cl-Cl in chlorine, ClCl 57.8
Formed: C-Cl in chloroethane, CCCl 84.7, C-Cl in O=C(CCl)NC[N+](=O)[O-] 79.1
ΔH = 143.9 - 163.8 = -19.9 kcal/mol

CCCC(=O)NCc1ccc(C(F)(F)F)cc1 + hydrogen, [H][H] -> O=CNCc1ccc(C(F)(F)F)cc1 + propane, CCC
Broken: C-C in CCCC(=O)NCc1ccc(C(F)(F)F)cc1 89.0, H-H in hydrogen, [H][H] 104.1
Formed: C-H in O=CNCc1ccc(C(F)(F)F)cc1 94.7, C-H in propane, CCC 101.4
ΔH = 193.1 - 196.1 = -3.0 kcal/mol

CCCC(=O)NCc1ccc(N)cc1 + hydrogen bromide, Br -> NBr + CCCC(=O)NCc1ccccc1
Broken: N-C in CCCC(=O)NCc1ccc(N)cc1 104.1, Br-H in hydrogen bromide, Br 87.2
Formed: N-Br in NBr 52.1, C-H in CCCC(=O)NCc1ccccc1 112.8
ΔH = 191.3 - 164.9 = 26.4 kcal/mol